Reaction enthalpies from bond strengths, computed (isolated molecules, 298.15 K, bond dissociation enthalpies in kcal/mol, ±0.6 kcal/mol)

COCNC(=O)Cc1ccccc1 + ammonia (N) → COCNC(=O)CN + benzene (c1ccccc1)
Broken: C-C in COCNC(=O)Cc1ccccc1 100.1, N-H in ammonia (N) 107.2
Formed: C-N in COCNC(=O)CN 84.1, C-H in benzene (c1ccccc1) 112.6
ΔH = 207.3 - 196.7 = 10.6 kcal/mol